Relaxed molecules, calculated positions (Å). Atoms in no particular order

atom	x (Å)	y (Å)	z (Å)
F1	4.381	1.537	-0.748
H2	-1.268	-0.304	-1.228
C3	-1.148	-0.162	-0.158
H4	3.450	0.191	-1.922
H5	-3.679	-0.601	-0.936
H6	1.135	-0.015	-1.555
C7	3.719	0.316	-0.874
H8	-4.574	-0.310	2.209
C9	2.513	0.296	-0.006
H10	2.671	0.431	1.057
C11	-2.342	-0.219	0.650
H12	4.434	-0.456	-0.589
C13	0.087	0.053	0.338
C14	-3.560	-0.449	0.130
S15	-5.074	-0.542	0.991
C16	1.274	0.109	-0.485
H17	0.213	0.193	1.407
H18	-2.231	-0.069	1.719

SMILES: FC/C=C/C=C/C=C/S

---

atom	x (Å)	y (Å)	z (Å)
C1	0.569	-0.811	-0.417
C2	-1.538	2.064	-1.715
Cl3	-1.028	4.653	-2.277
H4	2.955	-2.840	-1.318
C5	-0.581	3.068	-1.749
H6	0.144	0.480	2.831
H7	0.074	-3.307	1.825
C8	1.569	-3.283	0.265
O9	-2.511	-0.740	0.893
O10	-1.392	-1.833	2.809
C11	0.507	-2.772	0.992
H12	1.987	-4.252	0.492
H13	-1.572	0.964	2.952
H14	2.108	1.331	-0.677
H15	1.467	3.613	-1.421
C16	0.734	2.820	-1.375
C17	-0.784	0.625	2.284
H18	-0.660	1.315	1.455
C19	2.103	-2.498	-0.746
C20	-1.180	0.795	-1.274
H21	-2.550	2.273	-2.028
H22	-1.925	0.016	-1.236
S23	-1.336	-0.941	1.687
C24	0.130	0.531	-0.876
C25	1.085	1.547	-0.952
C26	-0.005	-1.523	0.652
N27	1.630	-1.297	-1.077

SMILES: CS(=O)(=O)c1cccnc1-c1ccc(Cl)cc1

---

atom	x (Å)	y (Å)	z (Å)
C1	1.042	1.555	1.746
H2	-0.846	-0.830	2.149
H3	0.467	-0.749	-3.878
H4	1.921	2.332	-1.057
C5	-0.723	-1.823	1.719
C6	0.870	0.742	-1.831
C7	-0.686	-0.772	-0.731
H8	-2.096	2.475	2.122
O9	0.521	-3.088	-0.250
H10	0.015	1.843	3.735
H11	-1.459	-1.490	-1.008
N12	-0.035	-0.291	-1.909
O13	-0.773	2.102	0.574
S14	0.443	-1.732	0.356
C15	1.146	1.611	-0.834
H16	-1.118	0.043	-0.159
C17	0.542	1.712	0.491
H18	-0.758	-1.794	-3.156
C19	0.175	-1.270	-2.969
H20	-0.292	-2.501	2.452
H21	2.045	1.248	1.984
C22	-1.088	2.178	1.894
H23	0.936	-2.008	-2.709
H24	1.433	0.865	-2.746
C25	-0.016	1.859	2.659
H26	-1.669	-2.222	1.356

SMILES: CN(/C=C\c1ccco1)C[S@@](C)=O

---

atom	x (Å)	y (Å)	z (Å)
O1	-1.119	-0.944	-0.837
H2	-2.917	-0.797	0.194
N3	1.996	0.298	-0.470
C4	-2.183	-1.548	-0.085
H5	-1.786	-2.014	0.812
C6	2.339	0.818	0.637
C7	0.674	0.596	-1.011
H8	0.623	0.205	-2.022
H9	0.673	1.380	1.361
O10	1.623	1.563	1.492
C11	-0.450	0.005	-0.196
H12	0.504	1.677	-1.041
H13	-2.618	-2.287	-0.746
O14	-0.719	0.360	0.935
H15	3.359	0.686	0.977

SMILES: COC(=O)C/N=C\O

---

atom	x (Å)	y (Å)	z (Å)
C1	0.159	0.823	0.374
C2	-1.504	-2.269	-0.327
F3	3.529	0.928	-0.465
H4	0.297	-1.547	-1.130
F5	2.686	0.432	1.455
N6	-3.247	0.654	0.566
H7	0.220	0.318	1.337
H8	-0.054	1.881	0.519
H9	-0.867	0.662	-1.481
C10	-2.219	0.445	0.080
H11	-1.249	-3.307	-0.482
C12	-0.906	0.170	-0.506
C13	-0.658	-1.307	-0.683
O14	1.393	0.673	-0.339
F15	2.404	2.396	0.641
H16	-2.464	-2.050	0.119
C17	2.482	1.102	0.317

SMILES: C=C[C@@H](C#N)COC(F)(F)F

---

atom	x (Å)	y (Å)	z (Å)
H1	-0.292	2.348	1.895
O2	-0.073	-1.902	2.420
O3	-1.856	-1.562	3.734
H4	0.091	-2.437	-2.138
Si5	1.019	-0.143	-1.984
C6	-1.016	2.239	2.689
H7	1.362	1.141	-4.077
H8	-2.577	-0.359	1.572
H9	0.521	-0.375	-4.400
H10	1.841	-2.473	-1.911
H11	2.261	-0.377	-4.117
C12	2.442	0.593	-1.014
H13	-2.081	1.298	-0.184
N14	-0.684	0.145	0.804
H15	-2.441	1.009	3.625
C16	-1.162	0.743	-0.345
C17	-1.061	-1.274	2.693
H18	-1.463	-2.324	4.179
H19	3.375	0.067	-1.227
C20	0.921	-1.975	-1.601
C21	-1.714	1.117	2.831
H22	2.261	0.534	0.060
H23	2.580	1.645	-1.268
C24	1.319	0.083	-3.814
C25	-1.571	-0.078	1.912
C26	-0.568	0.717	-1.553
H27	0.021	-0.567	0.706
H28	0.785	-2.184	-0.538
H29	-1.161	3.066	3.368
H30	-1.084	1.283	-2.323

SMILES: C=C[C@@H](N/C=C\[Si](C)(C)C)C(=O)O

---

atom	x (Å)	y (Å)	z (Å)
C1	-0.438	1.848	0.879
F2	0.862	-4.659	-2.508
C3	0.698	-4.088	-1.304
H4	-2.143	-0.477	-1.919
C5	0.425	-2.619	-1.424
O6	0.551	2.414	-1.252
H7	2.024	0.363	-1.466
C8	-0.466	2.071	2.285
C9	-0.367	1.567	-1.922
F10	-0.307	-4.736	-0.705
H11	2.481	-2.056	-1.199
C12	1.473	-1.708	-1.369
C13	-0.564	2.427	4.927
H14	0.386	2.159	5.387
C15	-0.879	-2.180	-1.630
H16	-0.265	1.827	-2.975
F17	1.809	-4.337	-0.604
H18	-1.339	1.803	5.368
H19	1.134	3.215	0.497
H20	-1.388	1.802	-1.609
C21	1.216	-0.352	-1.520
C22	-1.127	-0.822	-1.776
H23	-1.691	-2.891	-1.661
C24	-0.085	0.099	-1.724
H25	-0.782	3.465	5.174
C26	0.426	2.508	0.092
C27	-0.514	2.234	3.482
H28	-1.127	1.121	0.475

SMILES: CC#C/C=C/OCc1ccc(C(F)(F)F)cc1

---

atom	x (Å)	y (Å)	z (Å)
H1	-2.058	1.239	-1.747
H2	2.185	-1.746	3.307
O3	2.367	2.847	-3.483
H4	1.761	1.379	-1.748
H5	-3.336	-0.111	-0.141
H6	-0.788	2.557	-3.003
C7	0.486	-1.553	2.076
C8	0.502	-0.026	0.085
H9	-2.187	-1.405	1.599
C10	0.234	2.313	-2.771
N11	1.166	3.019	-3.632
C12	-0.139	0.715	-0.904
H13	2.169	-0.269	2.201
C14	-0.212	-0.788	1.017
O15	0.661	3.758	-4.468
H16	1.583	-0.025	0.118
C17	-2.257	-0.079	-0.078
C18	-0.204	-2.769	2.625
C19	-1.603	-0.814	0.909
H20	-0.528	-3.434	1.824
C21	1.680	-1.168	2.545
C22	-1.539	0.685	-0.980
C23	0.687	1.484	-1.831
H24	0.460	-3.317	3.288
H25	-1.091	-2.493	3.196

SMILES: C=C(C)c1cccc(/C=C/[N+](=O)[O-])c1